## Bond dissociation enthalpy by substituent, calculated (isolated molecules, 298.15 K, ±0.5 kcal/mol)

{"substituent": "H", "molecule": "CC(CO)c1cccs1", "product": "[CH2]C(CO)c1cccs1 + [H]", "bond_dissociation_enthalpy_kcal_per_mol": 101.2}
{"substituent": "hydroxy", "molecule": "OCC(CO)c1cccs1", "product": "O[CH]C(CO)c1cccs1 + [H]", "bond_dissociation_enthalpy_kcal_per_mol": 93.5}
{"substituent": "mercapto", "molecule": "OCC(CS)c1cccs1", "product": "OCC([CH]S)c1cccs1 + [H]", "bond_dissociation_enthalpy_kcal_per_mol": 94.0}
{"substituent": "4-methylphenyl", "molecule": "Cc1ccc(CC(CO)c2cccs2)cc1", "product": "Cc1ccc([CH]C(CO)c2cccs2)cc1 + [H]", "bond_dissociation_enthalpy_kcal_per_mol": 88.7}
{"substituent": "methoxycarbonyl", "molecule": "COC(=O)CC(CO)c1cccs1", "product": "COC(=O)[CH]C(CO)c1cccs1 + [H]", "bond_dissociation_enthalpy_kcal_per_mol": 95.3}